**Computed conformers (gas phase, atoms numbered as in the SMILES, hydrogens last, machine-learned potential, ±0.1 kcal/mol)**

**O=[N+]([O-])[C@H]1O[C@@H]1C(F)F**

conformer	shape	ΔE (kcal/mol)
1	O1-N2-C4-O5 -30°; O5-C6-C7-F8 -52°	0.00
2	O1-N2-C4-O5 153°; O5-C6-C7-F8 75°	0.73

**C#Cc1ccc(C(N)=O)cn1**

conformer	shape	ΔE (kcal/mol)
1	C5-C6-C7-N8 -162°; C6-C7-N8-H15 20°	0.00
2	C5-C6-C7-N8 -20°; C6-C7-N8-H15 -173°	0.85

**CC[C@]1(C(C)(C)C)CO[C@H]2C[C@](N(C)C)(N(C(C)=O)C(C)(C)C)[C@H]21**

conformer	shape	ΔE (kcal/mol)
1	C1-C2-C3-C4 -93°; C2-C3-C4-C5 -69°; C11-C12-N13-C14 2°; C11-C12-N16-C17 -136°; C12-N16-C17-C18 160°	0.00
2	C1-C2-C3-C4 -179°; C2-C3-C4-C5 75°; C11-C12-N13-C14 -18°; C11-C12-N16-C17 -137°; C12-N16-C17-C18 150°	1.71
3	C1-C2-C3-C4 60°; C2-C3-C4-C5 164°; C11-C12-N13-C14 5°; C11-C12-N16-C17 -137°; C12-N16-C17-C18 159°	2.06
4	C1-C2-C3-C4 164°; C2-C3-C4-C5 168°; C11-C12-N13-C14 8°; C11-C12-N16-C17 -126°; C12-N16-C17-C18 -27°	5.03
5	C1-C2-C3-C4 -92°; C2-C3-C4-C5 171°; C11-C12-N13-C14 -5°; C11-C12-N16-C17 52°; C12-N16-C17-C18 -160°	5.17

**CC[C@]1(C(C)(C)C)CO[C@H]2C[C@@](N(C)C)(N(C(C)=O)C(C)(C)C)[C@H]21**

conformer	shape	ΔE (kcal/mol)
1	C1-C2-C3-C4 160°; C2-C3-C4-C5 -72°; C11-C12-N13-C14 70°; C11-C12-N16-C17 158°; C12-N16-C17-C18 172°	0.00
2	C1-C2-C3-C4 -171°; C2-C3-C4-C5 69°; C11-C12-N13-C14 64°; C11-C12-N16-C17 154°; C12-N16-C17-C18 -7°	1.39
3	C1-C2-C3-C4 64°; C2-C3-C4-C5 37°; C11-C12-N13-C14 -58°; C11-C12-N16-C17 -26°; C12-N16-C17-C18 170°	3.13
4	C1-C2-C3-C4 -57°; C2-C3-C4-C5 75°; C11-C12-N13-C14 -45°; C11-C12-N16-C17 178°; C12-N16-C17-C18 -10°	3.36
5	C1-C2-C3-C4 63°; C2-C3-C4-C5 52°; C11-C12-N13-C14 -46°; C11-C12-N16-C17 176°; C12-N16-C17-C18 -11°	3.37

**CC[C@]1(C(C)(C)C)CO[C@@H]2C[C@](N(C)C)(N(C(C)=O)C(C)(C)C)[C@@H]21**

conformer	shape	ΔE (kcal/mol)
1	C1-C2-C3-C4 85°; C2-C3-C4-C5 -52°; C11-C12-N13-C14 161°; C11-C12-N16-C17 -147°; C12-N16-C17-C18 169°	0.00
2	C1-C2-C3-C4 146°; C2-C3-C4-C5 56°; C11-C12-N13-C14 -62°; C11-C12-N16-C17 25°; C12-N16-C17-C18 -170°	1.49
3	C1-C2-C3-C4 -46°; C2-C3-C4-C5 -166°; C11-C12-N13-C14 48°; C11-C12-N16-C17 -158°; C12-N16-C17-C18 -25°	1.74
4	C1-C2-C3-C4 87°; C2-C3-C4-C5 -52°; C11-C12-N13-C14 164°; C11-C12-N16-C17 -147°; C12-N16-C17-C18 -9°	1.98
5	C1-C2-C3-C4 81°; C2-C3-C4-C5 66°; C11-C12-N13-C14 162°; C11-C12-N16-C17 -146°; C12-N16-C17-C18 -13°	2.03

**C[S@](=O)[C@H](N)CCCl**

conformer	shape	ΔE (kcal/mol)
1	C1-S2-C4-N5 177°; S2-C4-N5-H13 67°; S2-C4-C6-C7 180°; C4-C6-C7-Cl8 67°	0.00
2	C1-S2-C4-N5 70°; S2-C4-N5-H13 45°; S2-C4-C6-C7 -163°; C4-C6-C7-Cl8 -178°	0.09
3	C1-S2-C4-N5 -75°; S2-C4-N5-H13 -51°; S2-C4-C6-C7 -175°; C4-C6-C7-Cl8 64°	1.11
4	C1-S2-C4-N5 70°; S2-C4-N5-H13 42°; S2-C4-C6-C7 -55°; C4-C6-C7-Cl8 -178°	1.33
5	C1-S2-C4-N5 69°; S2-C4-N5-H13 -75°; S2-C4-C6-C7 -52°; C4-C6-C7-Cl8 -61°	1.33